**Enthalpies of homolysis (calculated, gas phase, 298.15 K, some bonds left out, machine-learned potential, ±0.6 kcal/mol)**

NCc1cc(CF)on1:

bond: radicals formed; enthalpy of homolysis (kcal/mol)
- C-H: NCc1[c]c(CF)on1 + hydrogen atom, [H]; 121.8
- C-C: NCc1c[c]on1 + [CH2]F; 109.1
- C-C: [CH2]N + FCc1c[c]no1; 101.4
- N-H: [NH]Cc1cc(CF)on1 + hydrogen atom, [H]; 100.6
- C-F: [CH2]c1cc(CN)no1 + fluorine atom, [F]; 96.3
- C-H: NCc1cc([CH]F)on1 + hydrogen atom, [H]; 88.2
- C-H: N[CH]c1cc(CF)on1 + hydrogen atom, [H]; 83.1
- C-N: amino radical, [NH2] + [CH2]c1cc(CF)on1; 76.4

CC(=O)OC(O)(C#N)C[Si](C)(C)C:

- O-H: CC(=O)OC([O])(C#N)C[Si](C)(C)C + hydrogen atom, [H]; 110.9
- C-C: CC(=O)O[C](O)C[Si](C)(C)C + [C]#N; 110.2
- C-H: [CH2][Si](C)(C)CC(O)(C#N)OC(C)=O + hydrogen atom, [H]; 101.4
- C-O: acetyl radical, C[C]=O + C[Si](C)(C)CC([O])(O)C#N; 100.5
- C-H: CC(=O)OC(O)(C#N)[CH][Si](C)(C)C + hydrogen atom, [H]; 100.0
- C-H: [CH2]C(=O)OC(O)(C#N)C[Si](C)(C)C + hydrogen atom, [H]; 98.7
- C-C: methyl radical, [CH3] + C[Si](C)(C)CC(O)(C#N)O[C]=O; 96.6
- C-Si: [CH2]C(O)(C#N)OC(C)=O + C[Si](C)C; 95.1
- C-Si: CC(=O)OC(O)(C#N)C[Si](C)C + methyl radical, [CH3]; 93.1
- C-O: CC(=O)O[C](C#N)C[Si](C)(C)C + hydroxyl radical, [OH]; 91.2
- C-C: CC(=O)O[C](O)C#N + [CH2][Si](C)(C)C; 83.9
- C-O: CC([O])=O + C[Si](C)(C)C[C](O)C#N; 78.6

[SiH3]CC1CC1:

- C-H: [SiH3]CC1[CH]C1 + hydrogen atom, [H]; 108.5
- C-H: [SiH3]C[C]1CC1 + hydrogen atom, [H]; 104.6
- C-C: [CH2][SiH3] + [CH]1CC1; 95.5
- C-H: [SiH3][CH]C1CC1 + hydrogen atom, [H]; 94.3
- Si-H: [SiH2]CC1CC1 + hydrogen atom, [H]; 92.5
- C-Si: [SiH3] + [CH2]C1CC1; 82.8

FC(F)(F)c1ccc(-c2cnco2)cc1:

- C-C: FC(F)(F)c1cc[c]cc1 + [c]1cnco1; 128.8
- C-H: FC(F)(F)c1ccc(-c2cn[c]o2)cc1 + hydrogen atom, [H]; 119.2
- C-H: FC(F)(F)c1ccc(-c2[c]nco2)cc1 + hydrogen atom, [H]; 118.7
- C-F: fluorine atom, [F] + F[C](F)c1ccc(-c2cnco2)cc1; 117.4
- C-H: FC(F)(F)c1[c]cc(-c2cnco2)cc1 + hydrogen atom, [H]; 114.4
- C-H: FC(F)(F)c1c[c]c(-c2cnco2)cc1 + hydrogen atom, [H]; 113.6
- C-C: F[C](F)F + [c]1ccc(-c2cnco2)cc1; 110.6

CP(C)C1NC(=O)C1CC(=O)O:

- O-H: CP(C)C1NC(=O)C1CC([O])=O + hydrogen atom, [H]; 110.5
- C-O: CP(C)C1NC(=O)C1C[C]=O + hydroxyl radical, [OH]; 110.0
- N-H: CP(C)C1[N]C(=O)C1CC(=O)O + hydrogen atom, [H]; 105.9
- C-H: [CH2]P(C)C1NC(=O)C1CC(=O)O + hydrogen atom, [H]; 99.2
- C-H: CP(C)C1NC(=O)[C]1CC(=O)O + hydrogen atom, [H]; 97.2
- C-H: CP(C)C1NC(=O)C1[CH]C(=O)O + hydrogen atom, [H]; 94.6
- C-C: [CH2]C1C(=O)NC1P(C)C + O=[C]O; 92.9
- C-H: CP(C)[C]1NC(=O)C1CC(=O)O + hydrogen atom, [H]; 92.2
- C-C: CP(C)C1[CH]C(=O)N1 + [CH2]C(=O)O; 86.9
- C-P: methyl radical, [CH3] + C[P]C1NC(=O)C1CC(=O)O; 74.8
- C-P: C[P]C + O=C(O)CC1[CH]NC1=O; 71.3

FC(F)(F)c1ccoc1S:

- C-H: FC(F)(F)c1[c]coc1S + hydrogen atom, [H]; 121.3
- C-H: FC(F)(F)c1c[c]oc1S + hydrogen atom, [H]; 120.2
- C-F: fluorine atom, [F] + F[C](F)c1ccoc1S; 120.1
- C-S: FC(F)(F)c1[c]occ1 + sulfanyl radical, [SH]; 94.4
- S-H: FC(F)(F)c1ccoc1[S] + hydrogen atom, [H]; 74.4

NC(Cc1ccccc1)C(=O)NCBr:

- C-H: NC(Cc1cc[c]cc1)C(=O)NCBr + hydrogen atom, [H]; 113.0
- C-H: NC(Cc1[c]cccc1)C(=O)NCBr + hydrogen atom, [H]; 112.6
- C-H: NC(Cc1c[c]ccc1)C(=O)NCBr + hydrogen atom, [H]; 112.2
- N-H: NC(Cc1ccccc1)C(=O)[N]CBr + hydrogen atom, [H]; 112.0
- C-C: [CH2]C(N)C(=O)NCBr + phenyl radical, [c]1ccccc1; 104.8
- N-H: [NH]C(Cc1ccccc1)C(=O)NCBr + hydrogen atom, [H]; 100.8
- C-N: [NH]C(=O)C(N)Cc1ccccc1 + [CH2]Br; 99.4
- C-N: NC([C]=O)Cc1ccccc1 + [NH]CBr; 98.9
- C-H: NC(Cc1ccccc1)C(=O)N[CH]Br + hydrogen atom, [H]; 95.3
- C-H: NC([CH]c1ccccc1)C(=O)NCBr + hydrogen atom, [H]; 90.7
- C-N: amino radical, [NH2] + O=C([CH]Cc1ccccc1)NCBr; 85.6
- C-C: N[CH]Cc1ccccc1 + O=[C]NCBr; 85.6
- C-H: N[C](Cc1ccccc1)C(=O)NCBr + hydrogen atom, [H]; 84.9
- C-C: N[CH]C(=O)NCBr + benzyl radical, [CH2]c1ccccc1; 66.9
- C-Br: [CH2]NC(=O)C(N)Cc1ccccc1 + bromine atom, [Br]; 63.9

COCS(=O)(=O)NCCc1ccccc1:

- C-H: COCS(=O)(=O)NCCc1cc[c]cc1 + hydrogen atom, [H]; 113.0
- C-H: COCS(=O)(=O)NCCc1c[c]ccc1 + hydrogen atom, [H]; 112.7
- C-H: COCS(=O)(=O)NCCc1[c]cccc1 + hydrogen atom, [H]; 112.5
- C-C: [CH2]CNS(=O)(=O)COC + phenyl radical, [c]1ccccc1; 104.5
- N-H: COCS(=O)(=O)[N]CCc1ccccc1 + hydrogen atom, [H]; 102.8
- C-H: [CH2]OCS(=O)(=O)NCCc1ccccc1 + hydrogen atom, [H]; 97.9
- C-H: CO[CH]S(=O)(=O)NCCc1ccccc1 + hydrogen atom, [H]; 96.5
- C-H: COCS(=O)(=O)N[CH]Cc1ccccc1 + hydrogen atom, [H]; 94.3
- C-N: COCS([NH])(=O)=O + [CH2]Cc1ccccc1; 92.3
- C-H: COCS(=O)(=O)NC[CH]c1ccccc1 + hydrogen atom, [H]; 89.9
- C-O: methoxy radical, C[O] + [CH2]S(=O)(=O)NCCc1ccccc1; 86.1
- C-O: methyl radical, [CH3] + [O]CS(=O)(=O)NCCc1ccccc1; 85.2
- N-S: COC[S](=O)=O + [NH]CCc1ccccc1; 74.9
- C-C: [CH2]NS(=O)(=O)COC + benzyl radical, [CH2]c1ccccc1; 74.3
- C-S: [CH2]OC + O=[S](=O)NCCc1ccccc1; 69.1